Geometry of O=S(=O)(Nc1cccc2c1CCNC2)c1ccccc1, C15H16N2O2S (calculated, isolated molecules, Å, at the energy minimum)

36
C15H16N2O2S
C 0.597 1.008 -1.426
H -3.298 0.319 1.021
O 2.482 -1.105 -2.501
H -1.470 -0.535 -0.520
H -0.774 -3.406 -1.660
C -0.263 -3.069 -0.770
C -0.585 -3.571 0.486
H -1.715 0.090 1.781
C -1.630 0.527 -0.320
C 2.145 2.596 -0.515
H -2.885 2.270 2.179
H -0.161 -3.508 2.588
C -0.937 2.556 1.688
C 0.094 -3.118 1.613
C 1.241 2.882 0.498
C -2.275 0.689 1.045
H -1.362 -4.315 0.583
H -0.951 3.634 1.847
C 1.448 -1.672 0.239
C -0.320 1.270 -0.398
H 1.642 -1.831 2.366
S 1.090 -1.398 -2.451
C 1.109 -2.173 1.490
C 0.009 2.235 0.557
C 1.819 1.666 -1.492
N 0.286 0.043 -2.431
O 0.438 -2.174 -3.454
H -2.317 0.909 -1.081
H 2.497 1.435 -2.300
H 1.486 3.622 1.249
H 3.095 3.111 -0.558
H -0.701 -0.112 -2.586
H 2.242 -0.948 0.123
H -0.543 2.091 2.606
N -2.285 2.104 1.383
C 0.751 -2.121 -0.880

Rotational constants (GHz): 0.451, 0.301, 0.232